Computed conformers (gas phase, atoms numbered as in the SMILES, hydrogens last, ±0.1 kcal/mol)

COC(=O)C/C=N/CC(C)C

conformer,shape,ΔE (kcal/mol)
1,C1-O2-C3-O4 0°; O2-C3-C5-C6 153°; C3-C5-C6-N7 -131°; C6-N7-C8-C9 121°; N7-C8-C9-C10 -64°,0.00
2,C1-O2-C3-O4 1°; O2-C3-C5-C6 177°; C3-C5-C6-N7 -125°; C6-N7-C8-C9 -119°; N7-C8-C9-C10 -60°,0.19
3,C1-O2-C3-O4 0°; O2-C3-C5-C6 169°; C3-C5-C6-N7 -127°; C6-N7-C8-C9 -122°; N7-C8-C9-C10 61°,0.27
4,C1-O2-C3-O4 1°; O2-C3-C5-C6 100°; C3-C5-C6-N7 -122°; C6-N7-C8-C9 -121°; N7-C8-C9-C10 62°,0.39
5,C1-O2-C3-O4 0°; O2-C3-C5-C6 16°; C3-C5-C6-N7 120°; C6-N7-C8-C9 123°; N7-C8-C9-C10 -62°,1.05

COC(=O)C/C=N\CC(C)C

conformer,shape,ΔE (kcal/mol)
1,C1-O2-C3-O4 1°; O2-C3-C5-C6 -164°; C3-C5-C6-N7 176°; C6-N7-C8-C9 162°; N7-C8-C9-C10 174°,0.00
2,C1-O2-C3-O4 -1°; O2-C3-C5-C6 -56°; C3-C5-C6-N7 -79°; C6-N7-C8-C9 125°; N7-C8-C9-C10 -65°,0.21
3,C1-O2-C3-O4 -1°; O2-C3-C5-C6 175°; C3-C5-C6-N7 -180°; C6-N7-C8-C9 -173°; N7-C8-C9-C10 62°,0.27
4,C1-O2-C3-O4 1°; O2-C3-C5-C6 74°; C3-C5-C6-N7 84°; C6-N7-C8-C9 117°; N7-C8-C9-C10 -68°,0.36
5,C1-O2-C3-O4 1°; O2-C3-C5-C6 -179°; C3-C5-C6-N7 -150°; C6-N7-C8-C9 111°; N7-C8-C9-C10 -67°,0.47

COC(=O)C/C=N/CC=O

conformer,shape,ΔE (kcal/mol)
1,C1-O2-C3-O4 0°; O2-C3-C5-C6 173°; C3-C5-C6-N7 -128°; C6-N7-C8-C9 129°; N7-C8-C9-O10 -152°,0.00
2,C1-O2-C3-O4 0°; O2-C3-C5-C6 172°; C3-C5-C6-N7 -128°; C6-N7-C8-C9 -128°; N7-C8-C9-O10 159°,0.11
3,C1-O2-C3-O4 0°; O2-C3-C5-C6 165°; C3-C5-C6-N7 -132°; C6-N7-C8-C9 -129°; N7-C8-C9-O10 153°,0.12
4,C1-O2-C3-O4 0°; O2-C3-C5-C6 175°; C3-C5-C6-N7 -131°; C6-N7-C8-C9 77°; N7-C8-C9-O10 -17°,0.81

19
COC(=O)C/C=N/CC=O conformer 1, 0.00 kcal/mol
C 2.9895 -2.7485 0.1176
O 2.3069 -1.7013 -0.5846
C 1.4105 -1.0333 0.1519
O 1.1761 -1.2759 1.3082
C 0.7560 0.0594 -0.6550
C -0.3557 0.7109 0.1018
N -1.5085 0.8239 -0.4130
C -2.5214 1.4784 0.3893
C -3.1866 2.5748 -0.4091
O -3.6699 3.5581 0.0933
H 3.6648 -3.1891 -0.6059
H 3.5398 -2.3396 0.9605
H 2.2774 -3.4847 0.4798
H 0.3870 -0.3431 -1.5957
H 1.5301 0.7929 -0.8942
H -0.1262 1.0741 1.1069
H -3.3011 0.7440 0.6137
H -2.1545 1.8908 1.3337
H -3.2143 2.4083 -1.4990

19
COC(=O)C/C=N/CC=O conformer 2, 0.11 kcal/mol
C -2.5050 1.4335 -2.6699
O -1.6754 1.7338 -1.5397
C -0.7591 0.7987 -1.2600
O -0.6257 -0.2209 -1.8866
C 0.0799 1.2061 -0.0750
C 0.9783 0.0999 0.3745
N 0.9936 -0.2636 1.5887
C 1.9010 -1.3354 1.9417
C 1.1624 -2.4198 2.6934
O 1.5694 -3.5502 2.7844
H -3.1699 2.2823 -2.7744
H -3.0685 0.5218 -2.4909
H -1.8960 1.3077 -3.5608
H 0.6722 2.0720 -0.3816
H -0.5614 1.5255 0.7432
H 1.6088 -0.3705 -0.3845
H 2.4245 -1.7823 1.0909
H 2.6492 -0.9376 2.6335
H 0.2218 -2.1010 3.1730

19
COC(=O)C/C=N/CC=O conformer 3, 0.12 kcal/mol
C -0.3638 -2.9370 2.5769
O -0.2410 -2.5607 1.1990
C 0.2792 -1.3434 1.0014
O 0.6182 -0.6053 1.8905
C 0.3992 -1.0404 -0.4707
C 0.6286 0.4154 -0.7195
N -0.0592 1.0368 -1.5843
C 0.2355 2.4431 -1.7677
C -1.0382 3.2527 -1.6940
O -1.0668 4.4087 -1.3552
H -0.8124 -3.9230 2.5684
H 0.6145 -2.9621 3.0489
H -0.9965 -2.2292 3.1049
H 1.2477 -1.6198 -0.8453
H -0.4864 -1.3812 -1.0010
H 1.4041 0.9045 -0.1247
H 0.6280 2.5799 -2.7800
H 0.9622 2.8486 -1.0578
H -1.9530 2.7124 -1.9898

19
COC(=O)C/C=N/CC=O conformer 4, 0.81 kcal/mol
C 1.3953 0.3519 -3.7534
O 1.1656 0.9490 -2.4712
C 0.6498 0.1175 -1.5562
O 0.3930 -1.0395 -1.7725
C 0.4511 0.8213 -0.2391
C -0.2308 -0.0500 0.7630
N -1.2266 0.3828 1.4179
C -1.7553 -0.5122 2.4208
C -0.9150 -0.5477 3.6792
O 0.2197 -0.1536 3.7547
H 0.4626 -0.0214 -4.1671
H 2.1008 -0.4698 -3.6654
H 1.8015 1.1427 -4.3726
H -0.1175 1.7369 -0.3880
H 1.4377 1.1106 0.1312
H 0.1711 -1.0575 0.8967
H -2.7648 -0.2077 2.6980
H -1.8196 -1.5522 2.0727
H -1.4187 -1.0007 4.5514

COC(=O)C/C=N\CC=O

conformer,shape,ΔE (kcal/mol)
1,C1-O2-C3-O4 1°; O2-C3-C5-C6 83°; C3-C5-C6-N7 85°; C6-N7-C8-C9 78°; N7-C8-C9-O10 -19°,0.00
2,C1-O2-C3-O4 2°; O2-C3-C5-C6 -163°; C3-C5-C6-N7 156°; C6-N7-C8-C9 72°; N7-C8-C9-O10 -15°,0.14
3,C1-O2-C3-O4 3°; O2-C3-C5-C6 144°; C3-C5-C6-N7 -118°; C6-N7-C8-C9 70°; N7-C8-C9-O10 -20°,0.29
4,C1-O2-C3-O4 1°; O2-C3-C5-C6 72°; C3-C5-C6-N7 112°; C6-N7-C8-C9 73°; N7-C8-C9-O10 -19°,0.29
5,C1-O2-C3-O4 -1°; O2-C3-C5-C6 -91°; C3-C5-C6-N7 108°; C6-N7-C8-C9 75°; N7-C8-C9-O10 -19°,0.48

19
COC(=O)C/C=N\CC=O conformer 1, 0.00 kcal/mol
C -2.5341 -0.8165 -2.1085
O -1.1934 -0.3235 -1.9805
C -0.5727 -0.6934 -0.8528
O -1.0713 -1.4034 -0.0158
C 0.7932 -0.0638 -0.7424
C 0.6516 1.3338 -0.1704
N 0.5955 1.6681 1.0523
C 0.7180 0.6412 2.0652
C 2.1432 0.1991 2.3002
O 3.0552 0.3829 1.5349
H -2.5339 -1.9026 -2.1300
H -2.9037 -0.4128 -3.0434
H -3.1393 -0.4754 -1.2731
H 1.2436 0.0046 -1.7295
H 1.4127 -0.6872 -0.1067
H 0.5576 2.1359 -0.8970
H 0.3369 1.0298 3.0101
H 0.1436 -0.2670 1.8418
H 2.2974 -0.3501 3.2455

19
COC(=O)C/C=N\CC=O conformer 2, 0.14 kcal/mol
C 0.3284 -1.8546 3.1728
O 0.1251 -1.5049 1.7977
C 0.1126 -0.1861 1.5562
O 0.2856 0.6503 2.4041
C -0.1779 0.0855 0.1030
C 0.1917 1.4833 -0.3065
N 0.4655 1.9021 -1.4755
C 0.4113 0.9776 -2.5833
C -0.9828 0.5554 -2.9839
O -1.9702 0.7112 -2.3120
H 0.3045 -2.9374 3.2025
H 1.2873 -1.4800 3.5199
H -0.4627 -1.4346 3.7878
H 0.3087 -0.6739 -0.5077
H -1.2528 -0.0483 -0.0443
H 0.2254 2.2120 0.4974
H 0.8728 1.4387 -3.4580
H 0.9668 0.0470 -2.4022
H -1.0394 0.0567 -3.9681

19
COC(=O)C/C=N\CC=O conformer 3, 0.29 kcal/mol
C -1.2600 -2.7760 0.8057
O -0.1863 -1.8436 0.6284
C -0.3994 -0.6503 1.1939
O -1.3735 -0.3739 1.8433
C 0.7576 0.2880 0.9436
C 0.2555 1.6939 0.7559
N 0.3584 2.4402 -0.2672
C 0.9783 1.9195 -1.4636
C 0.1477 0.8764 -2.1773
O -0.7471 0.2507 -1.6690
H -0.9393 -3.6858 0.3124
H -2.1655 -2.3873 0.3480
H -1.4381 -2.9506 1.8633
H 1.3453 -0.0765 0.1081
H 1.3833 0.2585 1.8395
H -0.2618 2.1153 1.6125
H 1.1489 2.7392 -2.1624
H 1.9598 1.4604 -1.2863
H 0.4360 0.7020 -3.2287

19
COC(=O)C/C=N\CC=O conformer 4, 0.29 kcal/mol
C 1.2836 -2.7167 1.9052
O 0.5542 -1.4937 1.7401
C 0.0277 -1.3216 0.5186
O 0.1294 -2.1217 -0.3749
C -0.6643 0.0136 0.4058
C 0.3651 1.1186 0.3758
N 0.6730 1.8869 -0.5863
C -0.0448 1.7784 -1.8359
C -1.4503 2.3328 -1.7794
O -2.0675 2.5281 -0.7639
H 1.6565 -2.6973 2.9223
H 2.1032 -2.7637 1.1935
H 0.6273 -3.5685 1.7509
H -1.2887 -0.0009 -0.4792
H -1.2933 0.1664 1.2821
H 0.9278 1.2469 1.2969
H -0.1329 0.7467 -2.2008
H 0.4959 2.3318 -2.6043
H -1.9019 2.5338 -2.7665

COC(=O)C/C=N/CCO

conformer,shape,ΔE (kcal/mol)
1,C1-O2-C3-O4 0°; O2-C3-C5-C6 -179°; C3-C5-C6-N7 129°; C6-N7-C8-C9 131°; N7-C8-C9-O10 59°,0.00
2,C1-O2-C3-O4 0°; O2-C3-C5-C6 -172°; C3-C5-C6-N7 128°; C6-N7-C8-C9 -132°; N7-C8-C9-O10 -58°,0.07
3,C1-O2-C3-O4 0°; O2-C3-C5-C6 33°; C3-C5-C6-N7 116°; C6-N7-C8-C9 128°; N7-C8-C9-O10 58°,0.86
4,C1-O2-C3-O4 0°; O2-C3-C5-C6 55°; C3-C5-C6-N7 123°; C6-N7-C8-C9 -129°; N7-C8-C9-O10 -58°,0.89
5,C1-O2-C3-O4 1°; O2-C3-C5-C6 -15°; C3-C5-C6-N7 123°; C6-N7-C8-C9 131°; N7-C8-C9-O10 58°,1.00

COC(=O)C/C=N/CCl

conformer,shape,ΔE (kcal/mol)
1,C1-O2-C3-O4 0°; O2-C3-C5-C6 178°; C3-C5-C6-N7 -129°; C6-N7-C8-Cl9 115°,0.00
2,C1-O2-C3-O4 0°; O2-C3-C5-C6 -38°; C3-C5-C6-N7 -122°; C6-N7-C8-Cl9 114°,0.95
3,C1-O2-C3-O4 0°; O2-C3-C5-C6 21°; C3-C5-C6-N7 120°; C6-N7-C8-Cl9 115°,1.07

17
COC(=O)C/C=N/CCl conformer 1, 0.00 kcal/mol
C -1.0679 0.4426 3.3444
O -1.4168 0.3217 1.9591
C -0.3922 0.0161 1.1545
O 0.7364 -0.1565 1.5384
C -0.8442 -0.0861 -0.2796
C 0.2986 -0.3752 -1.1952
N 0.4977 0.3390 -2.2254
C 1.6274 -0.0389 -3.0342
Cl 1.0582 -0.5915 -4.6313
H -0.6491 -0.4909 3.7100
H -1.9933 0.6766 3.8565
H -0.3402 1.2379 3.4798
H -1.5849 -0.8872 -0.3380
H -1.3397 0.8353 -0.5777
H 0.9430 -1.2198 -0.9372
H 2.2163 -0.8538 -2.6107
H 2.2506 0.8306 -3.2134

17
COC(=O)C/C=N/CCl conformer 2, 0.95 kcal/mol
C -1.9007 0.1710 -2.3840
O -0.7705 0.1754 -1.5013
C -0.6700 1.2762 -0.7374
O -1.4529 2.1865 -0.7728
C 0.5604 1.2366 0.1369
C 0.8812 -0.1213 0.6750
N 0.9488 -0.3152 1.9279
C 1.2751 -1.6576 2.3329
Cl 2.8679 -1.6654 3.1337
H -1.8310 0.9977 -3.0854
H -2.8213 0.2624 -1.8147
H -1.8601 -0.7789 -2.9032
H 1.3930 1.5759 -0.4856
H 0.4276 1.9406 0.9519
H 1.0559 -0.9223 -0.0482
H 0.5579 -1.9986 3.0717
H 1.3387 -2.3629 1.5026

17
COC(=O)C/C=N/CCl conformer 3, 1.07 kcal/mol
C 2.4049 -0.5340 -1.6195
O 1.2428 -0.0284 -0.9482
C 1.5050 0.6357 0.1876
O 2.6117 0.8098 0.6213
C 0.2476 1.1649 0.8386
C -1.0074 0.4716 0.4184
N -1.7291 -0.1272 1.2746
C -2.9234 -0.7442 0.7592
Cl -2.8055 -2.5130 0.9438
H 3.0625 0.2848 -1.8978
H 2.0324 -1.0458 -2.4987
H 2.9420 -1.2208 -0.9717
H 0.3697 1.0988 1.9160
H 0.1899 2.2230 0.5706
H -1.2712 0.5031 -0.6421
H -3.0939 -0.5488 -0.3008
H -3.7779 -0.4294 1.3487